# Computed heats of reaction (isolated molecules, 298.15 K, machine-learned potential, ±0.6 kcal/mol)

| reaction | ΔH (kcal/mol) |
| --- | --- |
| Cc1cc(C)on1 + chlorine (ClCl) → Cc1noc(C)c1Cl + hydrogen chloride (Cl) | -26.4 |
| Cc1cc(C)on1 + chlorine (ClCl) → Cc1cc(CCl)no1 + hydrogen chloride (Cl) | -25.4 |
| Cc1cc(C)on1 + nitric acid (O[N+](=O)[O-]) → Cc1noc(C)c1[N+](=O)[O-] + water (O) | -27.0 |
| Cc1cc(C)on1 + chlorine (ClCl) → Cc1cc(CCl)on1 + hydrogen chloride (Cl) | -24.0 |